Conformers (computed, gas phase, atoms numbered as in the SMILES, hydrogens last, ±0.004 eV):

C[C@@]12CSCC[C@H]1NC[C@@H]2C(F)(F)F:

conformer	shape	relative energy (eV)
1	C9-C10-C11-F12 -62°; C1 on C2 axial; C10 on C2 equatorial; N8 on C7 equatorial	0.000
2	C9-C10-C11-F12 -62°	0.268

CC#C[C@H]1CC[C@@H]([Si](C)(C)C)CC1:

conformer	shape	relative energy (eV)
1	C6-C7-Si8-C9 -177°; C3 on C4 axial; Si8 on C7 equatorial	0.000
2	C6-C7-Si8-C9 176°	0.250

COC(=O)[C@@]1(/C=C/n2cnnc2N(C)c2nnco2)CCSC1:

conformer	shape	relative energy (eV)
1	C1-O2-C3-O4 -1°; O2-C3-C5-C6 -53°; C3-C5-C6-C7 -131°; C6-C7-N8-C9 -26°; N11-C12-N13-C14 -25°	0.000
2	C1-O2-C3-O4 0°; O2-C3-C5-C6 54°; C3-C5-C6-C7 112°; C6-C7-N8-C9 35°; N11-C12-N13-C14 30°	0.095
3	C1-O2-C3-O4 -2°; O2-C3-C5-C6 44°; C3-C5-C6-C7 103°; C6-C7-N8-C9 -138°; N11-C12-N13-C14 35°	0.108
4	C1-O2-C3-O4 -1°; O2-C3-C5-C6 67°; C3-C5-C6-C7 109°; C6-C7-N8-C9 19°; N11-C12-N13-C14 34°	0.120
5	C1-O2-C3-O4 1°; O2-C3-C5-C6 92°; C3-C5-C6-C7 -134°; C6-C7-N8-C9 13°; N11-C12-N13-C14 24°	0.133

CC[C@@H](NNC(C)=O)C(=O)O:

conformer	shape	relative energy (eV)
1	C1-C2-C3-N4 172°; C2-C3-N4-N5 67°; C3-N4-N5-C6 97°; N4-N5-C6-C7 175°; C2-C3-C9-O10 -33°	0.000
2	C1-C2-C3-N4 -71°; C2-C3-N4-N5 -58°; C3-N4-N5-C6 107°; N4-N5-C6-C7 167°; C2-C3-C9-O10 -104°	0.032
3	C1-C2-C3-N4 59°; C2-C3-N4-N5 58°; C3-N4-N5-C6 108°; N4-N5-C6-C7 167°; C2-C3-C9-O10 47°; hydrogen bond O11-H···O8 1.73 Å	0.038
4	C1-C2-C3-N4 178°; C2-C3-N4-N5 -58°; C3-N4-N5-C6 104°; N4-N5-C6-C7 167°; C2-C3-C9-O10 -75°	0.043
5	C1-C2-C3-N4 177°; C2-C3-N4-N5 -62°; C3-N4-N5-C6 105°; N4-N5-C6-C7 167°; C2-C3-C9-O10 104°	0.053

NCC[C@@H](CC=O)[N+](=O)[O-]:

conformer	shape	relative energy (eV)
1	H11-N1-C2-C3 -160°; N1-C2-C3-C4 -56°; C2-C3-C4-C5 -177°; C3-C4-C5-C6 -177°; C4-C5-C6-O7 3°	0.000
2	H11-N1-C2-C3 -160°; N1-C2-C3-C4 -57°; C2-C3-C4-C5 -173°; C3-C4-C5-C6 -73°; C4-C5-C6-O7 -4°	0.052
3	H11-N1-C2-C3 -180°; N1-C2-C3-C4 -49°; C2-C3-C4-C5 -45°; C3-C4-C5-C6 -65°; C4-C5-C6-O7 -7°	0.053
4	H11-N1-C2-C3 -69°; N1-C2-C3-C4 -174°; C2-C3-C4-C5 179°; C3-C4-C5-C6 -178°; C4-C5-C6-O7 3°	0.083
5	H11-N1-C2-C3 -81°; N1-C2-C3-C4 71°; C2-C3-C4-C5 167°; C3-C4-C5-C6 -76°; C4-C5-C6-O7 -4°	0.104

CO/C=C/[N+](=O)[O-]:

conformer	shape	relative energy (eV)
1	C1-O2-C3-C4 0°; C3-C4-N5-O6 0°	0.000
2	C1-O2-C3-C4 -180°; C3-C4-N5-O6 0°	0.082